Dissociation curves (computed, gas phase, molecules kept rigid in the shapes that they have in contact, zero with the same shapes far apart, ±0.4 kJ/mol):

**O=CC1=CC1 and pyrrole, c1cc[nH]c1, O···H**

distance (Å): energy (kJ/mol)
1.67: -16.0
1.87: -29.4
2.07: -32.4
2.27: -30.8
2.47: -27.5
2.77: -22.1
3.07: -17.3
3.57: -11.4
4.07: -7.6
5.07: -3.6
6.07: -1.8
8.07: -0.7

**C=C(F)[C@@H]1CO1 and ethane, CC, C···C**

3.12: -2.6
3.32: -7.6
3.52: -8.7
3.72: -8.1
3.92: -7.0
4.22: -5.2
4.52: -3.7
5.02: -2.1
5.52: -1.2
6.52: -0.5
7.52: -0.2
9.52: -0.1